Dissociation curves of C1CO1 and N#N, O···N, computed (gas phase, molecules kept rigid in the shapes that they have in contact, zero with the same shapes far apart, ±0.1 kcal/mol)

{"distance_angstrom": 2.71, "energy_kcal_per_mol": -0.4}
{"distance_angstrom": 2.91, "energy_kcal_per_mol": -1.2}
{"distance_angstrom": 3.11, "energy_kcal_per_mol": -1.3}
{"distance_angstrom": 3.31, "energy_kcal_per_mol": -1.2}
{"distance_angstrom": 3.51, "energy_kcal_per_mol": -1.1}
{"distance_angstrom": 3.81, "energy_kcal_per_mol": -0.8}
{"distance_angstrom": 4.11, "energy_kcal_per_mol": -0.6}
{"distance_angstrom": 4.61, "energy_kcal_per_mol": -0.3}
{"distance_angstrom": 5.11, "energy_kcal_per_mol": -0.2}
{"distance_angstrom": 6.11, "energy_kcal_per_mol": -0.1}
{"distance_angstrom": 7.11, "energy_kcal_per_mol": 0.0}
{"distance_angstrom": 9.11, "energy_kcal_per_mol": 0.0}